## Conformers, calculated (isolated molecules, atoms numbered as in the SMILES, hydrogens last, from a machine-learned potential, ±0.1 kcal/mol)

### C1CC[C@]23NCC[C@H]2CNC[C@H]3C1

conformer,shape,ΔE (kcal/mol)
1,N5 on C4 axial; C8 on C4 equatorial; C11 on C12 equatorial; C3 on C4 equatorial; N5 on C4 axial; C7 on C8 equatorial; C13 on C12 equatorial,0.00
2,differs in other angles,3.62

### C1CC[C@]23NCC[C@@H]2CNC[C@H]3C1

conformer,shape,ΔE (kcal/mol)
1,differs in other angles,0.00
2,differs in other angles,2.32

### C1CC[C@]23NCC[C@@H]2NCN[C@H]3SC1

conformer,shape,ΔE (kcal/mol)
1,differs in other angles,0.00
2,differs in other angles,0.91
3,differs in other angles,2.04
4,differs in other angles,4.17

### C1CC[C@]23NCCC[C@@H]2[C@H]3C1

conformer,shape,ΔE (kcal/mol)
1,N5 on C4 axial; C9 on C4 equatorial; C9 on C10 equatorial; C3 on C4 axial; C10 on C4 equatorial; C10 on C9 equatorial,0.00
2,differs in other angles,2.53
3,differs in other angles,3.54

### C1CC[C@]23NCCC[C@@H]2[C@@H]3C1

conformer,shape,ΔE (kcal/mol)
1,differs in other angles,0.00
2,differs in other angles,0.87
3,differs in other angles,2.30
4,differs in other angles,2.55
5,differs in other angles,4.70

### C1CC[C@@]23NCCC[C@@H]2[C@@H]3C1

conformer,shape,ΔE (kcal/mol)
1,differs in other angles,0.00
2,differs in other angles,2.28